Distorted molecules: calculated positions (Å), displacements from the relaxed shape (Å), forces (eV/Å, ±0.009) and work on the way back, half of force times distance (eV); atoms in the order of the SMILES, hydrogens last

N#CC[C@@H](CN)c1ccc([N+](=O)[O-])cc1:

atom x y z dx dy dz Fx Fy Fz work
N1 -0.31 1.97 4.42 0.00 -0.02 -0.02 0.20 2.86 3.25 0.06
C2 -0.40 1.24 3.57 -0.04 0.01 0.00 0.11 -2.45 -2.77 0.01
C3 -0.40 0.32 2.46 0.01 0.01 0.02 -0.69 0.28 -1.15 0.01
C4 -0.06 1.08 1.10 0.01 0.04 -0.03 1.01 -3.62 1.68 0.09
C5 1.40 1.52 1.14 0.01 0.01 0.01 -0.21 -0.32 -1.82 0.01
N6 2.30 0.39 1.20 0.00 0.02 -0.02 1.86 -0.01 0.71 0.01
C7 -0.37 0.16 -0.07 -0.01 -0.02 0.01 -0.28 2.65 -0.54 0.03
C8 -0.90 0.79 -1.21 -0.01 0.01 0.02 0.14 -0.77 0.22 0.00
C9 -1.15 0.05 -2.35 -0.01 0.00 0.03 -0.70 0.71 -1.85 0.02
C10 -0.84 -1.29 -2.38 0.00 0.02 -0.01 0.59 -0.89 1.20 0.01
N11 -1.09 -2.07 -3.59 0.00 0.03 -0.01 0.48 -2.34 1.20 0.04
O12 -0.82 -3.29 -3.55 -0.02 -0.01 0.00 0.03 1.11 0.26 0.01
O13 -1.57 -1.54 -4.54 0.00 -0.02 0.00 -0.64 1.25 -1.40 0.01
C14 -0.31 -1.94 -1.24 0.00 0.00 0.02 -0.50 0.82 -1.47 0.01
C15 -0.07 -1.17 -0.11 0.01 0.02 0.00 0.10 -1.08 0.30 0.01
H16 -1.41 -0.14 2.42 -0.01 -0.01 0.03 0.44 0.12 -0.22 0.01
H17 0.33 -0.46 2.65 0.01 0.02 0.03 0.17 -0.10 -0.01 0.00
H18 -0.65 1.92 1.08 0.05 -0.01 0.02 -1.48 1.93 -0.34 0.05
H19 1.55 2.12 1.99 0.01 -0.02 -0.01 0.15 0.86 1.07 0.01
H20 1.58 2.12 0.24 0.03 -0.01 0.00 -0.05 0.20 0.24 0.00
H21 2.42 -0.03 0.28 -0.02 0.02 -0.04 0.07 0.11 0.19 0.00
H22 3.25 0.72 1.53 0.04 0.04 -0.02 -1.58 -0.67 -0.67 0.04
H23 -1.12 1.84 -1.21 0.01 0.00 0.00 -0.07 0.36 0.14 0.00
H24 -1.57 0.50 -3.30 -0.02 0.00 -0.04 0.56 -0.41 1.33 0.03
H25 -0.10 -2.98 -1.30 -0.01 0.01 -0.01 0.13 -0.40 0.12 0.00
H26 0.35 -1.65 0.75 0.01 0.02 -0.01 0.18 -0.20 0.32 0.00

Sum of the work: 0.51 eV. Energy above the relaxed shape: 0.51 eV

O=[N+]([O-])c1ccc(-c2cc(F)n[nH]2)cc1:

atom x y z dx dy dz Fx Fy Fz work
O1 2.10 -1.18 -3.88 -0.09 0.05 0.03 -0.92 -9.43 -5.95 0.28
N2 2.23 -0.26 -3.28 0.02 -0.07 -0.01 1.83 11.11 4.30 0.39
O3 3.01 0.73 -3.62 0.14 -0.06 -0.06 -1.56 -1.80 1.33 0.10
C4 1.36 -0.09 -2.09 -0.02 0.04 -0.03 -0.48 -2.58 0.53 0.05
C5 0.58 -1.23 -1.70 -0.06 0.01 0.00 1.91 -0.29 -0.37 0.06
C6 -0.04 -1.21 -0.46 0.10 -0.04 0.09 -2.39 -1.70 -1.93 0.17
C7 -0.19 -0.03 0.24 -0.02 -0.03 0.02 2.50 3.35 2.48 0.05
C8 -0.91 0.06 1.50 0.08 -0.01 0.07 -1.27 -4.69 -5.66 0.23
C9 -0.80 0.67 2.65 0.03 -0.12 0.05 5.18 5.04 2.11 0.17
C10 -1.86 0.37 3.39 0.08 -0.06 0.03 -6.47 -1.72 0.56 0.20
F11 -2.37 0.85 4.62 -0.15 0.00 0.04 1.62 -1.09 -2.96 0.18
N12 -2.69 -0.35 2.58 0.06 0.07 -0.18 -2.75 -1.04 4.48 0.52
N13 -2.08 -0.76 1.50 0.06 -0.12 -0.08 3.15 4.04 2.66 0.25
C14 0.60 1.13 -0.03 0.00 0.03 0.14 1.09 -7.90 -7.48 0.64
C15 1.43 0.96 -1.29 0.05 -0.08 0.02 -1.79 3.40 2.54 0.16
H16 0.76 -2.15 -2.28 0.08 -0.02 0.02 -0.67 0.71 0.52 0.03
H17 -0.73 -2.11 -0.27 -0.03 -0.07 -0.03 1.45 1.39 0.25 0.07
H18 -0.05 1.47 2.91 -0.04 0.03 0.04 -0.65 -1.43 -0.40 0.02
H19 -2.61 -1.12 0.75 0.00 0.07 -0.14 -0.48 -0.22 -0.79 -0.05
H20 0.78 1.97 0.41 0.21 -0.03 -0.01 0.17 4.91 3.31 0.07
H21 1.91 1.84 -1.71 -0.07 -0.04 -0.08 0.53 -0.07 0.46 0.04

Sum of the work: 3.64 eV. Energy above the relaxed shape: 3.74 eV